Deprotonation enthalpies, computed (isolated molecules, 298.15 K, machine-learned potential, ±1.9 kJ/mol):

C#CCN=CC=CO

ion formed      atom  deprotonation enthalpy (kJ/mol)
C#CCN=CC=C[O-]  O     1424.0
[C-]#CCN=CC=CO  C     1566.1

O=C(CF)CBr

ion formed      atom  deprotonation enthalpy (kJ/mol)
O=C([CH-]Br)CF  C     1457.6
O=C([CH-]F)CBr  C     1478.9

O=C(O)c1cscn1

ion formed        atom  deprotonation enthalpy (kJ/mol)
O=C([O-])c1cscn1  O     1426.2

C=COC(C=C)[N+](=O)[O-]

ion formed                 atom  deprotonation enthalpy (kJ/mol)
C=CO[C-](C=C)[N+](=O)[O-]  C     1427.3

COOCCCC#N

ion formed     atom  deprotonation enthalpy (kJ/mol)
COOCC[CH-]C#N  C     1550.9